Calculated tautomers (isolated molecules, 298.15 K, from a machine-learned potential, ±1.5 kJ/mol)

tautomer A,tautomer B,ΔH (A to B) (kJ/mol),ΔG (A to B) (kJ/mol),B at equilibrium (%)
OC=CC=CC(F)F,O=CCC=CC(F)F,-12,-14,>99
OC=CC=CCCO,O=CCC=CCCO,-18,-23,>99
OC=CC=CCCl,O=CCC=CCCl,-14,-16,>99